Calculated reaction enthalpies from bond strengths (isolated molecules, 298.15 K, bond dissociation enthalpies in kcal/mol, machine-learned potential, ±0.5 kcal/mol)

COC(=O)C(C)CCC(C)C + O → COC(=O)C(O)CCC(C)C + C: ΔH 7.1 kcal/mol
  broken: C-C in COC(=O)C(C)CCC(C)C 83.1, O-H in O 118.6
  formed: C-O in COC(=O)C(O)CCC(C)C 89.9, C-H in C 104.7

COC(=O)C(C)CCCl + [H][H] → COC=O + CCCCCl: ΔH -1.3 kcal/mol
  broken: C-C in COC(=O)C(C)CCCl 93.1, H-H in [H][H] 104.1
  formed: C-H in COC=O 99.4, C-H in CCCCCl 99.1